## Computed proton affinities (isolated molecules, 298.15 K, ±2 kJ/mol)

### FN1CCOC(Br)C1

| ion formed | atom | proton affinity (kJ/mol) |
| --- | --- | --- |
| F[NH+]1CCOC(Br)C1 | N | 858.3 |
| FN1CC[OH+]C(Br)C1 | O | 764.5 |

### NS(=O)(=O)C(=O)C1CCCCNC1

| ion formed | atom | proton affinity (kJ/mol) |
| --- | --- | --- |
| NS(=O)(=O)C(=O)C1CCCC[NH2+]C1 | N | 966.5 |
| NS(=O)(=[OH+])C(=O)C1CCCCNC1 | O | 833.1 |
| NS(=O)(=O)C(=[OH+])C1CCCCNC1 | O | 799.7 |

### COC(=O)c1cccc(CCO)c1

| ion formed | atom | proton affinity (kJ/mol) |
| --- | --- | --- |
| COC(=[OH+])c1cccc(CCO)c1 | O | 866.6 |
| COC(=O)c1cccc(CC[OH2+])c1 | O | 810.6 |
| C[OH+]C(=O)c1cccc(CCO)c1 | O | 778.2 |

### C=CC(O)=CC(=O)CS(C)(=O)=O

| ion formed | atom | proton affinity (kJ/mol) |
| --- | --- | --- |
| C=CC(O)=CC(=[OH+])CS(C)(=O)=O | O | 852.9 |